**Conformers (computed, isolated molecules, atoms numbered as in the SMILES, hydrogens last, ±0.4 kJ/mol)**

**CC(=O)[C@H](O)C(=O)OC[N+](=O)[O-]**

{"conformer": "1", "shape": "C1-C2-C4-O5 -179°; C2-C4-O5-H17 -5°; C2-C4-C6-O7 -90°; C4-C6-O8-C9 -173°; C6-O8-C9-N10 76°; hydrogen bond O5-H···O3 1.96 Å", "relative_energy_kj_per_mol": 0.00}
{"conformer": "2", "shape": "C1-C2-C4-O5 -174°; C2-C4-O5-H17 -11°; C2-C4-C6-O7 93°; C4-C6-O8-C9 179°; C6-O8-C9-N10 -79°; hydrogen bond O5-H···O3 1.97 Å", "relative_energy_kj_per_mol": 3.85}

**CC(=O)COC(=O)[C@H](C)O**

{"conformer": "1", "shape": "C1-C2-C4-O5 174°; C2-C4-O5-C6 -71°; C4-O5-C6-O7 -8°; O5-C6-C8-C9 -70°; C6-C8-O10-H20 15°; hydrogen bond O10-H···O7 2.09 Å", "relative_energy_kj_per_mol": 0.00}
{"conformer": "2", "shape": "C1-C2-C4-O5 -175°; C2-C4-O5-C6 72°; C4-O5-C6-O7 7°; O5-C6-C8-C9 -54°; C6-C8-O10-H20 -11°; hydrogen bond O10-H···O7 2.08 Å", "relative_energy_kj_per_mol": 1.38}
{"conformer": "3", "shape": "C1-C2-C4-O5 0°; C2-C4-O5-C6 -82°; C4-O5-C6-O7 2°; O5-C6-C8-C9 -60°; C6-C8-O10-H20 -2°; hydrogen bond O10-H···O7 2.07 Å", "relative_energy_kj_per_mol": 3.43}
{"conformer": "4", "shape": "C1-C2-C4-O5 -17°; C2-C4-O5-C6 171°; C4-O5-C6-O7 -1°; O5-C6-C8-C9 -62°; C6-C8-O10-H20 2°; hydrogen bond O10-H···O7 2.07 Å", "relative_energy_kj_per_mol": 7.16}

**CC(=O)COC(=O)[C@H](O)C#N**

{"conformer": "1", "shape": "C1-C2-C4-O5 180°; C2-C4-O5-C6 -74°; C4-O5-C6-O7 -8°; O5-C6-C8-O9 -179°; C6-C8-O9-H18 -5°; hydrogen bond O9-H···O7 2.05 Å", "relative_energy_kj_per_mol": 0.00}
{"conformer": "2", "shape": "C1-C2-C4-O5 -8°; C2-C4-O5-C6 87°; C4-O5-C6-O7 2°; O5-C6-C8-O9 -169°; C6-C8-O9-H18 -19°; hydrogen bond O9-H···O7 2.11 Å", "relative_energy_kj_per_mol": 2.61}
{"conformer": "3", "shape": "C1-C2-C4-O5 -180°; C2-C4-O5-C6 71°; C4-O5-C6-O7 9°; O5-C6-C8-O9 -171°; C6-C8-O9-H18 -16°; hydrogen bond O9-H···O7 2.09 Å", "relative_energy_kj_per_mol": 4.00}
{"conformer": "4", "shape": "C1-C2-C4-O5 -7°; C2-C4-O5-C6 -80°; C4-O5-C6-O7 4°; O5-C6-C8-O9 -169°; C6-C8-O9-H18 -20°; hydrogen bond O9-H···O7 2.11 Å", "relative_energy_kj_per_mol": 6.44}
{"conformer": "5", "shape": "C1-C2-C4-O5 -175°; C2-C4-O5-C6 73°; C4-O5-C6-O7 6°; O5-C6-C8-O9 41°; C6-C8-O9-H18 -45°", "relative_energy_kj_per_mol": 11.34}

**CC(=O)COC(=O)[C@H](O)C(C)=O**

{"conformer": "1", "shape": "C1-C2-C4-O5 175°; C2-C4-O5-C6 -72°; C4-O5-C6-O7 -5°; O5-C6-C8-O9 38°; C6-C8-O9-H19 -118°; hydrogen bond O9-H···O12 1.96 Å", "relative_energy_kj_per_mol": 0.00}
{"conformer": "2", "shape": "C1-C2-C4-O5 -167°; C2-C4-O5-C6 71°; C4-O5-C6-O7 4°; O5-C6-C8-O9 -148°; C6-C8-O9-H19 -108°; hydrogen bond O9-H···O12 1.98 Å", "relative_energy_kj_per_mol": 1.93}
{"conformer": "3", "shape": "C1-C2-C4-O5 0°; C2-C4-O5-C6 -82°; C4-O5-C6-O7 2°; O5-C6-C8-O9 25°; C6-C8-O9-H19 -105°; hydrogen bond O9-H···O12 2.01 Å", "relative_energy_kj_per_mol": 9.20}
{"conformer": "4", "shape": "C1-C2-C4-O5 174°; C2-C4-O5-C6 -74°; C4-O5-C6-O7 -2°; O5-C6-C8-O9 -167°; C6-C8-O9-H19 -14°; hydrogen bond O9-H···O7 2.09 Å", "relative_energy_kj_per_mol": 12.38}

**CC(=O)COC(=O)[C@H](O)N(C)C**

{"conformer": "1", "shape": "C1-C2-C4-O5 175°; C2-C4-O5-C6 -73°; C4-O5-C6-O7 -6°; O5-C6-C8-O9 -174°; C6-C8-O9-H19 -8°; hydrogen bond O9-H···O7 2.05 Å", "relative_energy_kj_per_mol": 0.00}
{"conformer": "2", "shape": "C1-C2-C4-O5 -5°; C2-C4-O5-C6 -80°; C4-O5-C6-O7 3°; O5-C6-C8-O9 -165°; C6-C8-O9-H19 -20°; hydrogen bond O9-H···O7 2.10 Å", "relative_energy_kj_per_mol": 1.70}
{"conformer": "3", "shape": "C1-C2-C4-O5 -172°; C2-C4-O5-C6 74°; C4-O5-C6-O7 4°; O5-C6-C8-O9 -157°; C6-C8-O9-H19 -20°; hydrogen bond O9-H···O7 2.11 Å", "relative_energy_kj_per_mol": 3.45}
{"conformer": "4", "shape": "C1-C2-C4-O5 171°; C2-C4-O5-C6 -74°; C4-O5-C6-O7 0°; O5-C6-C8-O9 53°; C6-C8-O9-H19 -68°", "relative_energy_kj_per_mol": 7.63}

**CC(=O)COC(=O)[C@H](O)OC(C)=O**

{"conformer": "1", "shape": "C1-C2-C4-O5 7°; C2-C4-O5-C6 82°; C4-O5-C6-O7 -6°; O5-C6-C8-O9 176°; C6-C8-O9-H20 -34°", "relative_energy_kj_per_mol": 0.00}
{"conformer": "2", "shape": "C1-C2-C4-O5 -12°; C2-C4-O5-C6 -80°; C4-O5-C6-O7 3°; O5-C6-C8-O9 -27°; C6-C8-O9-H20 -53°; hydrogen bond O9-H···O13 2.17 Å", "relative_energy_kj_per_mol": 0.39}
{"conformer": "3", "shape": "C1-C2-C4-O5 -173°; C2-C4-O5-C6 73°; C4-O5-C6-O7 10°; O5-C6-C8-O9 -161°; C6-C8-O9-H20 -31°; hydrogen bond O9-H···O7 2.21 Å", "relative_energy_kj_per_mol": 1.13}
{"conformer": "4", "shape": "C1-C2-C4-O5 -23°; C2-C4-O5-C6 135°; C4-O5-C6-O7 3°; O5-C6-C8-O9 173°; C6-C8-O9-H20 -20°; hydrogen bond O9-H···O7 2.19 Å", "relative_energy_kj_per_mol": 1.28}
{"conformer": "5", "shape": "C1-C2-C4-O5 -4°; C2-C4-O5-C6 -81°; C4-O5-C6-O7 6°; O5-C6-C8-O9 173°; C6-C8-O9-H20 -27°", "relative_energy_kj_per_mol": 1.94}